**Reaction thermochemistry, computed (isolated molecules, 298.15 K, machine-learned potential, ±0.03 eV)**

| reaction | ΔH (eV) |
| --- | --- |
| C=CN1CCC(NC(C)=O)CC1=O + C (methane) -> C=CN1CCC(NC=O)CC1=O + CC (ethane) | 0.399 |
| C=CN1CCC(NC(C)=O)CC1=O + Br (hydrogen bromide) -> CC(=O)NC1CCN(C(C)Br)C(=O)C1 | -0.720 |
| CS(=O)(=O)OC[N+](=O)[O-] + N (ammonia) -> NC[N+](=O)[O-] + CS(=O)(=O)O | -0.194 |
| CS(=O)(=O)OC[N+](=O)[O-] + 3 [H][H] (hydrogen) -> CS(=O)(=O)OCN + 2 O (water) | -4.852 |